# Computed deprotonation enthalpy by substituent (isolated molecules, 298.15 K, from a machine-learned potential, ±2 kJ/mol)

| substituent | molecule | product | deprotonation enthalpy (kJ/mol) |
| --- | --- | --- | --- |
| carboxy | CC(=O)NCNC(=O)NCC(=O)O | CC(=O)NCNC(=O)[N-]CC(=O)O | 1396 |
| methylsulfonyl | CC(=O)NCNC(=O)NCS(C)(=O)=O | CC(=O)NCNC(=O)[N-]CS(C)(=O)=O | 1414 |
| nitro | CC(=O)NCNC(=O)NC[N+](=O)[O-] | CC(=O)NCNC(=O)[N-]C[N+](=O)[O-] | 1416 |
| cyano | CC(=O)NCNC(=O)NCC#N | CC(=O)NCNC(=O)[N-]CC#N | 1419 |
| carbamoyl | CC(=O)NCNC(=O)NCC(N)=O | CC(=O)NCNC(=O)[N-]CC(N)=O | 1432 |
| trifluoromethyl | CC(=O)NCNC(=O)NCC(F)(F)F | CC(=O)NCNC(=O)[N-]CC(F)(F)F | 1434 |
| acetyl | CC(=O)CNC(=O)NCNC(C)=O | CC(=O)C[N-]C(=O)NCNC(C)=O | 1447 |
| fluoro | CC(=O)NCNC(=O)NCF | CC(=O)NCNC(=O)[N-]CF | 1455 |
| ethynyl | C#CCNC(=O)NCNC(C)=O | C#CC[N-]C(=O)NCNC(C)=O | 1456 |
| vinyl | C=CCNC(=O)NCNC(C)=O | C=CC[N-]C(=O)NCNC(C)=O | 1461 |
| methoxycarbonyl | COC(=O)CNC(=O)NCNC(C)=O | COC(=O)C[N-]C(=O)NCNC(C)=O | 1463 |
| amino | CC(=O)NCNC(=O)NCN | CC(=O)NCNC(=O)[N-]CN | 1466 |
| dimethylamino | CC(=O)NCNC(=O)NCN(C)C | CC(=O)NCNC(=O)[N-]CN(C)C | 1467 |
| methoxy | COCNC(=O)NCNC(C)=O | COC[N-]C(=O)NCNC(C)=O | 1468 |
| benzyl | CC(=O)NCNC(=O)NCCc1ccccc1 | CC(=O)NCNC(=O)[N-]CCc1ccccc1 | 1468 |
| tert-butyl | CC(=O)NCNC(=O)NCC(C)(C)C | CC(=O)NCNC(=O)[N-]CC(C)(C)C | 1470 |
| aminomethyl | CC(=O)NCNC(=O)NCCN | CC(=O)NCNC(=O)[N-]CCN | 1470 |
| cyclopropyl | CC(=O)NCNC(=O)NCC1CC1 | CC(=O)NCNC(=O)[N-]CC1CC1 | 1473 |
| isopropyl | CC(=O)NCNC(=O)NCC(C)C | CC(=O)NCNC(=O)[N-]CC(C)C | 1474 |
| ethyl | CCCNC(=O)NCNC(C)=O | CCC[N-]C(=O)NCNC(C)=O | 1476 |